**Tautomeric equilibria (computed, isolated molecules, 298.15 K, ±1.7 kJ/mol)**

tautomer A: tautomer B, ΔH (A to B) (kJ/mol), ΔG (A to B) (kJ/mol), B at equilibrium (%)
CP(C)CCC=CO: CP(C)CCCC=O, -33, -36, >99
CS(=O)CCC=CO: CS(=O)CCCC=O, -25, -27, >99
CSCCC=C(O)OO: CSCCCC(=O)OO, -99, -99, >99
CSCCC=CO: CSCCCC=O, -40, -38, >99
CSCCCC=C(O)O: CSCCCCC(=O)O, -89, -93, >99
N#CCCCC=[N+]([O-])O: N#CCCCC[N+](=O)[O-], -48, -46, >99
NC(O)=CCCB(O)O: NC(=O)CCCB(O)O, -103, -103, >99
N=C(O)CCCB(O)O: NC(=O)CCCB(O)O, -61, -61, >99
N=C(O)CCCC(N)=O: NC(=O)CCCC(N)=O, -50, -53, >99
NC(=O)CCC=C(N)O: NC(=O)CCCC(N)=O, -85, -85, >99
NC(O)=CCC=C(N)O: NC(=O)CCCC(N)=O, -199, -199, >99
N=C(O)CCC=C(N)O: NC(=O)CCCC(N)=O, -159, -157, >99
N=C(O)CCCC1CC1: NC(=O)CCCC1CC1, -48, -51, >99
NC(O)=CCCC1CC1: NC(=O)CCCC1CC1, -101, -99, >99
N=C(O)CCCCCO: NC(=O)CCCCCO, -52, -47, >99
NC(O)=CCCCCO: NC(=O)CCCCCO, -97, -98, >99
N=C(O)CCCCCl: NC(=O)CCCCCl, -50, -53, >99
NC(O)=CCCCCl: NC(=O)CCCCCl, -90, -94, >99
NC(O)=CCCCF: NC(=O)CCCCF, -94, -96, >99
N=C(O)CCCCF: NC(=O)CCCCF, -50, -48, >99